## Calculated electron affinities of radicals (gas phase, 298.15 K, ±1.9 kJ/mol)

radical	anion	electron affinity (kJ/mol)
CC(C)([O])O	CC(C)([O-])O	232
[CH2]C(=O)OC(C)(O)O	[CH2-]C(=O)OC(C)(O)O	233
CC(C)C(C)([O])O	CC(C)C(C)([O-])O	240
CC(C)(C)C(C)([O])O	CC(C)(C)C(C)([O-])O	244